A distorted molecule: computed positions (Å) and forces (eV/Å, ±0.009); atoms in the order of the SMILES, hydrogens last

## CC/C=C/c1ccncc1

Energy above the relaxed shape: 0.304 eV

21
positions, forces
C -0.987 -0.942 3.275 0.628 -0.066 0.463
C -0.456 0.357 2.655 -1.317 -0.883 -0.818
C 0.092 0.099 1.284 0.584 -0.664 1.960
C -0.412 0.576 0.184 0.612 0.454 -3.039
C 0.138 0.385 -1.209 1.378 -1.128 1.992
C 1.433 -0.156 -1.407 -0.093 0.118 -0.858
C 1.853 -0.385 -2.748 0.099 0.232 1.448
N 1.097 -0.099 -3.797 -0.595 0.154 -0.464
C -0.139 0.408 -3.576 1.931 -0.668 0.614
C -0.627 0.649 -2.316 0.417 -0.191 -0.409
H -0.197 -1.697 3.358 -0.091 0.085 -0.181
H -1.789 -1.351 2.682 -0.231 -0.137 -0.246
H -1.356 -0.801 4.290 -0.064 0.198 -0.024
H -1.295 1.049 2.595 0.116 0.252 -0.023
H 0.302 0.777 3.256 0.851 0.529 0.833
H 0.948 -0.563 1.284 0.134 -0.090 -0.238
H -1.232 1.237 0.199 -1.060 0.613 0.274
H 2.107 -0.375 -0.565 -0.450 0.124 -0.540
H 2.858 -0.783 -2.954 -0.583 0.171 0.115
H -0.696 0.615 -4.437 -0.789 0.256 -1.051
H -1.601 1.001 -2.204 -1.479 0.640 0.194

Bond to hydrogen, length, relaxed length, force on H away from its neighbour:
C1–H11 1.096 1.090 -0.138
C1–H12 1.078 1.089 0.359
C1–H13 1.089 1.089 0.025
C2–H14 1.089 1.090 0.072
C2–H15 1.055 1.092 1.297
C3–H16 1.082 1.086 0.161
C4–H17 1.053 1.085 1.214
C6–H18 1.101 1.080 -0.713
C7–H19 1.100 1.083 -0.616
C9–H20 1.046 1.082 1.336
C10–H21 1.042 1.082 1.620